# Vibrations (computed, isolated molecules, harmonic)

## CS(=O)(=O)COC(=O)NN(C=O)c1n[nH]c(F)n1, C6H8FN5O5S

Frequencies (harmonic, cm-1): 26, 32, 54, 64, 73, 87, 98, 149, 182, 207, 234, 247, 252, 299, 320, 330, 357, 376, 397, 403, 443, 454, 462, 474, 521, 526, 617, 698, 700, 725, 745, 754, 769, 793, 864, 918, 960, 982, 1003, 1017, 1033, 1102, 1115, 1135, 1184, 1205, 1275, 1300, 1325, 1336, 1359, 1372, 1388, 1407, 1449, 1454, 1457, 1477, 1479, 1533, 1627, 1644, 1778, 1825, 3054, 3096, 3096, 3159, 3173, 3178, 3642, 3680
Zero-point energy: 4.832 eV
Entropy at 298.15 K (vibrations below 60 cm^-1 counted as 60): 558.5 J/(mol K)
Rotational constants (GHz): 0.480, 0.353, 0.237

## CS(=O)(=O)COC(=O)c1cc2ccc(C(F)F)c(F)c2cc1N, C14H12F3NO4S

Frequencies (harmonic, cm-1): 15, 20, 25, 35, 53, 75, 89, 110, 133, 166, 200, 207, 210, 215, 236, 251, 271, 295, 324, 337, 358, 368, 390, 416, 434, 451, 457, 462, 492, 528, 540, 551, 560, 582, 586, 635, 686, 691, 702, 748, 765, 785, 793, 800, 818, 824, 837, 868, 932, 938, 954, 970, 977, 1003, 1016, 1081, 1090, 1112, 1128, 1147, 1183, 1198, 1216, 1258, 1279, 1286, 1310, 1324, 1350, 1355, 1365, 1384, 1392, 1398, 1417, 1446, 1448, 1454, 1463, 1481, 1516, 1551, 1615, 1634, 1666, 1698, 1755, 3064, 3094, 3142, 3169, 3172, 3184, 3190, 3195, 3214, 3215, 3584, 3717
Zero-point energy: 6.827 eV
Entropy at 298.15 K (vibrations below 60 cm^-1 counted as 60): 631.5 J/(mol K)
Rotational constants (GHz): 0.584, 0.091, 0.083

## CS(=O)(=O)COC(=O)c1cc[nH]n1, C6H8N2O4S

Frequencies (harmonic, cm-1): 26, 45, 53, 94, 149, 181, 214, 225, 252, 294, 344, 364, 456, 462, 505, 544, 583, 637, 692, 701, 767, 773, 806, 825, 888, 944, 949, 970, 973, 1013, 1045, 1077, 1105, 1168, 1204, 1224, 1285, 1330, 1353, 1366, 1390, 1412, 1443, 1452, 1463, 1482, 1516, 1562, 1784, 3066, 3092, 3169, 3170, 3188, 3273, 3293, 3671
Zero-point energy: 4.173 eV
Entropy at 298.15 K (vibrations below 60 cm^-1 counted as 60): 465.0 J/(mol K)
Rotational constants (GHz): 1.978, 0.348, 0.330

## CS(=O)(=O)COC(=O)c1nnon1, C4H5N3O5S

Frequencies (harmonic, cm-1): 32, 37, 48, 67, 149, 182, 198, 233, 254, 312, 347, 356, 448, 456, 500, 540, 602, 654, 683, 703, 786, 794, 810, 953, 967, 974, 1008, 1022, 1044, 1094, 1174, 1198, 1272, 1330, 1354, 1363, 1397, 1453, 1463, 1466, 1487, 1559, 1840, 3062, 3093, 3169, 3174, 3178
Zero-point energy: 3.117 eV
Entropy at 298.15 K (vibrations below 60 cm^-1 counted as 60): 465.6 J/(mol K)
Rotational constants (GHz): 1.832, 0.373, 0.344

## CS(=O)(=O)CO[C@@]1(NC(=O)n2cncn2)CN1, C7H11N5O4S

Frequencies (harmonic, cm-1): 25, 33, 46, 60, 93, 103, 142, 163, 178, 184, 225, 228, 297, 326, 342, 344, 398, 445, 464, 474, 530, 536, 626, 636, 683, 694, 723, 742, 776, 798, 863, 901, 907, 921, 927, 954, 964, 971, 981, 999, 1014, 1030, 1085, 1127, 1137, 1147, 1178, 1192, 1234, 1254, 1273, 1290, 1295, 1317, 1340, 1354, 1380, 1404, 1415, 1434, 1449, 1458, 1464, 1520, 1540, 1556, 1812, 3062, 3064, 3147, 3154, 3170, 3177, 3257, 3274, 3289, 3510, 3542
Zero-point energy: 5.707 eV
Entropy at 298.15 K (vibrations below 60 cm^-1 counted as 60): 537.0 J/(mol K)
Rotational constants (GHz): 0.676, 0.305, 0.236

## CS(=O)(=O)COCC(=O)c1nccc2c1CCCC2, C13H17NO4S

Frequencies (harmonic, cm-1): 26, 29, 64, 86, 106, 119, 132, 146, 172, 185, 205, 236, 263, 280, 312, 317, 339, 366, 376, 416, 432, 437, 456, 468, 514, 533, 539, 594, 610, 637, 692, 744, 776, 798, 821, 835, 856, 860, 894, 924, 938, 954, 981, 987, 990, 998, 1011, 1038, 1083, 1106, 1111, 1120, 1160, 1164, 1189, 1201, 1212, 1247, 1275, 1283, 1285, 1298, 1309, 1312, 1335, 1357, 1364, 1371, 1374, 1383, 1397, 1405, 1452, 1457, 1461, 1467, 1470, 1473, 1479, 1498, 1501, 1506, 1606, 1632, 1767, 3023, 3024, 3026, 3033, 3046, 3056, 3066, 3075, 3089, 3090, 3106, 3122, 3130, 3166, 3172, 3174, 3189
Zero-point energy: 7.946 eV
Entropy at 298.15 K (vibrations below 60 cm^-1 counted as 60): 562.7 J/(mol K)
Rotational constants (GHz): 0.623, 0.223, 0.189